Computed reaction enthalpies from bond strengths (isolated molecules, 298.15 K, bond dissociation enthalpies in kJ/mol, from a machine-learned potential, ±1.9 kJ/mol)

CS(=O)(=O)NCO + F → O=S(=O)(CF)NCO + [H][H]
Broken: C-H in CS(=O)(=O)NCO 436, F-H in F 570
Formed: C-F in O=S(=O)(CF)NCO 455, H-H in [H][H] 435
ΔH = 1006 - 890 = 116 kJ/mol